**Geometry (calculated, isolated molecules, Å, at the energy minimum)**

25
C11H12N2
N -1.0105 -2.1785 -2.7001
H 1.6103 -1.0677 -3.1933
H 1.5433 2.3675 0.3762
H -0.8007 2.3483 1.4830
C 0.9255 0.3959 -0.1570
H 1.2251 0.4261 2.6977
C -0.3314 -0.1185 0.1113
C 1.0717 -0.8127 -2.2921
C -2.1181 -1.7179 -0.9393
C -0.5450 1.4568 2.0620
C 0.9692 1.3542 2.1792
H -2.1501 0.3533 1.1178
H -1.0068 1.5663 3.0436
C -0.2000 -1.3309 -2.0110
N -2.1759 -2.4174 -2.0577
H 2.6628 1.1125 0.8580
H 1.3706 2.1763 2.7723
H -0.8485 -2.6132 -3.5879
H 2.5843 0.4652 -1.5248
C -0.8928 -1.0000 -0.8377
H -2.9469 -1.7502 -0.2529
C -1.0950 0.2204 1.3645
C 1.6029 0.0410 -1.3524
H -1.0450 -0.6341 2.0471
C 1.6009 1.3572 0.7934

Structure: c1cc2[nH]ncc2c2c1CCCC2

36
C10H21N3O2
H -0.8244 -2.2240 -1.6034
C 0.5298 0.7291 1.1461
H 4.2918 -0.3247 0.1732
O -1.2127 -0.5538 -2.6111
H 0.7078 0.0735 2.0040
C 1.7424 1.6628 0.9982
H -3.1573 -2.0395 -0.5680
H 3.2739 0.8016 1.9744
H -2.6404 -3.6770 -2.3464
C 3.2540 -0.0043 0.1225
C 1.2481 -1.2772 -0.2477
H 0.7928 -2.1723 0.1799
H -1.9325 0.0841 -2.6556
H -1.4326 1.3126 1.9630
H 3.0290 0.3270 -0.8958
N 3.0701 1.0907 1.0251
H -0.0343 2.5306 3.4572
H -0.1664 3.7723 2.2169
H -2.9642 -2.3549 -3.4735
O 2.4762 -1.1508 0.4433
H -4.2627 -2.9633 -2.4496
C -0.5548 1.7505 1.4924
C 0.2686 -0.0957 -0.1125
H 2.0844 3.4350 1.9737
H 1.6388 2.1669 0.0228
H -1.8774 0.1979 -0.0917
C -1.1640 -0.6242 -0.1799
C 0.1635 2.7500 2.4073
H 0.4007 0.5703 -0.9705
N -2.8780 -1.7303 -1.4887
H -1.3392 -1.3012 0.6637
C -1.4832 -1.3560 -1.4767
C -3.1984 -2.7440 -2.4859
N 1.5962 2.5657 2.1261
H -0.8822 2.2480 0.5756
H 1.4363 -1.4754 -1.3083

Structure: CN[C@@H](O)C[C@@H]1COCN[C@@H]2NCC[C@@H]12

36
C10H21N3O2
C -0.6306 0.6050 -2.1773
H -2.2114 -0.8409 -3.7866
H 0.0816 -1.8317 1.2345
H -0.3039 -0.4131 -2.4137
C 1.3640 -0.2967 1.9110
H -1.3693 -0.7340 -0.1767
C -0.2394 0.9807 -0.7608
C 0.5248 -0.9411 0.7878
H 1.4053 -0.9531 -1.2473
H 0.7922 -1.5147 3.4037
H -2.4016 1.5492 -2.1009
H 1.4167 0.7947 1.7609
H 3.1619 0.0677 -0.0579
H 3.3696 -0.4627 2.2882
O -1.4370 -0.0996 2.6400
H -0.1830 1.2225 3.5808
C -0.6358 -0.0703 0.2854
H -2.3542 0.9046 1.1364
N 2.6552 -0.9378 1.7533
H -2.2221 0.8033 -4.4498
H 3.7326 -1.6038 0.0693
C 1.5690 -1.3868 -0.2636
N -2.0599 0.6199 -2.3119
H -3.6360 0.1744 -3.6026
H 0.8330 1.1779 -0.7380
H -0.7269 1.9374 -0.5463
C -2.5486 0.1799 -3.6083
C 2.9121 -0.9340 0.3187
N 0.8727 -0.5158 3.2555
C -0.3643 0.1438 3.5464
H 1.5536 -2.4693 -0.3732
H -0.1013 1.2695 -3.9423
C -1.3386 0.6510 1.4442
H -0.7167 -0.1945 4.5168
O 0.0536 1.5259 -3.0310
H -0.8174 1.5924 1.6553

Structure: CN[C@@H](O)C[C@@H]1COCN[C@H]2NCC[C@H]12

19
C5H9NO2S2
H -1.7454 3.5177 -2.7389
C -0.5635 -0.7783 -0.5852
H -1.5256 -0.8561 -1.0789
H 0.9141 0.7662 -0.0515
S -0.2567 3.0823 -0.9148
H -1.4262 4.9424 -1.7266
C 1.1066 -2.2927 2.3642
S 1.5477 -2.0786 0.6673
O 2.1164 -3.3090 0.2051
C -0.0087 -1.9126 -0.1281
H 0.6301 -1.3865 2.7265
H 2.0415 -2.4733 2.8909
H -2.5582 3.6956 -1.1594
H -0.5063 -2.8640 -0.2589
H 0.4501 -3.1533 2.4564
O 2.2892 -0.8558 0.5612
N -0.8071 1.5005 -1.0024
C -0.0528 0.5789 -0.5081
C -1.6452 3.8764 -1.7189

Structure: CS/N=C/C=C\S(C)(=O)=O